**Computed proton affinities (gas phase, 298.15 K, machine-learned potential, ±0.02 eV)**

CC(=O)COC(=O)CC1CC1

ion formed: atom | proton affinity (eV)
- CC(=O)COC(=[OH+])CC1CC1: O | 8.969
- CC(=O)C[OH+]C(=O)CC1CC1: O | 8.266

CC(=O)COC(=O)CCN

- CC(=O)COC(=O)CC[NH3+]: N | 10.031

CC(=O)COC(=O)CCl

- CC(=O)COC(=[OH+])CCl: O | 8.573
- CC(=[OH+])COC(=O)CCl: O | 8.554

CC(=O)COC(=O)CN

- CC(=O)COC(=O)C[NH3+]: N | 9.595
- CC(=O)COC(=[OH+])CN: O | 9.167

CC(=O)COC(=O)CNC(C)=O

- CC(=O)COC(=O)CNC(C)=[OH+]: O | 9.547
- CC(=O)NCC(=O)OCC(C)=[OH+]: O | 9.402

CC(=O)COC(=O)COC(C)=O

- CC(=O)OCC(=O)OCC(C)=[OH+]: O | 9.048
- CC(=O)COC(=O)COC(C)=[OH+]: O | 8.962
- CC(=O)COC(=[OH+])COC(C)=O: O | 8.928